Geometry (calculated, isolated molecules, Å, at the energy minimum)

O/N=C(\CC1CCC1)c1cccs1, C10H13NOS:

26
C10H13NOS
C -0.37 0.98 -0.94
C -0.58 0.87 0.54
C -0.94 -0.03 -1.82
O 0.84 2.83 -0.62
H -1.60 0.54 0.73
H -0.46 1.86 0.99
C -1.70 -1.12 -1.46
H -2.69 -2.80 -2.50
H 0.31 -1.09 0.72
H -0.21 -1.05 3.15
H -1.97 -1.34 -0.44
C 1.92 -0.41 2.67
C -2.09 -1.91 -2.57
H 2.00 1.36 1.37
H -1.76 -1.81 -4.74
C -1.62 -1.41 -3.75
H 0.10 0.70 3.19
C 1.89 0.28 1.28
C 0.40 -0.10 1.18
S -0.70 0.02 -3.52
H 1.27 3.45 -1.21
H 2.20 -1.45 2.58
N 0.30 1.91 -1.53
C 0.38 -0.25 2.72
H 2.50 0.06 3.46
H 2.57 -0.08 0.51

Rotational constants (GHz): 1.226, 0.427, 0.350

O=[N+]([O-])COCO, C2H5NO4:

12
C2H5NO4
H -0.07 0.94 -1.90
O 0.48 1.72 0.97
H -0.26 -2.12 -0.28
H -1.23 0.02 -0.87
H 1.39 -1.95 0.42
N -0.31 1.66 0.04
C 0.44 -1.45 0.22
O -0.20 -1.02 1.38
C -0.24 0.48 -0.93
O 0.79 -0.37 -0.64
H 0.37 -0.39 1.82
O -1.17 2.47 -0.23

Rotational constants (GHz): 5.230, 1.941, 1.698

NC(=O)CN(C=O)CCC(=O)O, C6H10N2O4:

22
C6H10N2O4
H 0.89 -1.08 1.71
H -0.72 1.45 -1.14
H -0.53 -1.58 -1.54
H -1.01 -0.46 -2.79
H -3.92 -1.71 -1.18
O 3.28 -0.08 -0.15
N 0.06 0.26 0.36
C 2.47 0.05 0.76
C 1.12 -0.66 0.73
C -0.98 -0.60 -1.71
O -3.01 -1.79 -1.50
N 2.65 0.83 1.84
H -1.31 1.66 0.94
H 1.18 -1.46 -0.01
C -2.41 -0.62 -1.22
H 3.46 1.43 1.87
C -0.18 0.51 -1.05
H 1.88 1.00 2.47
C -0.52 1.00 1.33
O -0.21 0.95 2.51
O -2.96 0.29 -0.68
H 0.78 0.62 -1.55

Rotational constants (GHz): 1.723, 0.519, 0.437

CC(=O)C(=O)CN(C)C, C6H11NO2:

20
C6H11NO2
C 0.03 0.18 1.35
H 0.04 -1.17 -2.83
H -1.94 -0.15 -1.97
H -2.20 -1.55 -0.90
H 1.80 3.19 1.28
H 1.11 -1.45 0.51
O 2.27 0.74 0.80
C 0.31 -1.53 -1.84
O -0.85 0.45 2.13
H -0.05 -2.57 -1.75
C 0.09 -1.08 0.51
C -1.71 -0.57 -0.99
H 1.39 -1.53 -1.75
H -0.59 -1.83 0.93
C 0.89 2.61 1.38
C 1.19 1.16 1.13
N -0.27 -0.66 -0.84
H 0.14 2.95 0.67
H 0.47 2.73 2.38
H -2.13 0.09 -0.23

Rotational constants (GHz): 2.467, 1.123, 0.946

CS(=O)(=O)CC(=O)OCCl, C4H7ClO4S:

17
C4H7ClO4S
H -0.69 -0.59 3.63
S 1.34 -0.43 -1.23
C -0.28 -0.95 -0.66
O 1.75 -1.38 -2.22
H 0.42 0.94 -2.90
H 0.56 1.79 -1.32
O -0.71 -0.78 1.64
H -0.15 -1.99 -0.37
C -1.10 -0.05 2.79
H -0.75 0.97 2.72
H 2.02 1.48 -2.32
O -1.05 1.06 0.39
Cl -2.86 -0.02 2.96
C 1.04 1.11 -2.03
H -0.97 -0.87 -1.50
C -0.73 -0.09 0.49
O 2.15 -0.20 -0.07

Rotational constants (GHz): 2.869, 0.434, 0.421